## Conformers, computed (isolated molecules, atoms numbered as in the SMILES, hydrogens last, from a machine-learned potential, ±0.1 kcal/mol)

### C1COS[C@@H]2CCC[C@H]2C1

conformer: shape | ΔE (kcal/mol)
- 1: differs in other angles | 0.00
- 2: differs in other angles | 1.06

### OB(O)[C@@H]1O[C@@H]1c1ccc(F)cc1

- 1: H14-O1-B2-O3 179°; O1-B2-O3-H15 0°; O1-B2-C4-O5 2°; O5-C6-C7-C8 35° | 0.00
- 2: H14-O1-B2-O3 179°; O1-B2-O3-H15 -180°; O1-B2-C4-O5 2°; O5-C6-C7-C8 -163° | 2.74
- 3: H14-O1-B2-O3 -2°; O1-B2-O3-H15 179°; O1-B2-C4-O5 -4°; O5-C6-C7-C8 172° | 3.30